Calculated positions (bohr) and forces (hartree/bohr, ±0.00018), one bond to hydrogen stretched or pressed. Atoms in the order of the SMILES, hydrogens last

molecule,bond,relaxed length (bohr),length (bohr),"force on H, away from its neighbour (hartree/bohr)",energy above the relaxed shape (hartree)
C=C[C@H]([SiH3])[S@@](C)=O,Si4–H12,2.787,2.563,0.0555,0.0057
CC(=O)[C@H]1O[C@@H]1C(C)(C)C,C9–H19,2.060,2.678,-0.0867,0.0363
C=C/C=C/[C@H](O)C=O,C1–H9,2.040,2.243,-0.0549,0.0062

C=C[C@H]([SiH3])[S@@](C)=O

Positions:
C1 1.652 -3.596 -1.576
C2 1.362 -1.595 -0.071
C3 0.108 0.807 -0.848
Si4 2.545 3.419 -1.183
S5 -2.214 1.901 1.436
C6 -3.963 -0.978 1.824
O7 -0.804 2.311 3.829
H8 0.945 -3.599 -3.494
H9 2.627 -5.267 -0.927
H10 2.104 -1.624 1.839
H11 -0.892 0.598 -2.646
H12 3.737 3.031 -3.419
H13 4.377 3.270 0.900
H14 1.264 5.893 -1.210
H15 -5.450 -0.569 3.181
H16 -4.780 -1.525 0.015
H17 -2.718 -2.448 2.541

Forces:
C1 0.0001 -0.0001 0.0004
C2 -0.0002 0.0005 -0.0003
C3 -0.0007 -0.0003 0.0008
Si4 -0.0245 0.0082 0.0466
S5 0.0003 -0.0002 0.0003
C6 -0.0004 -0.0004 0.0002
O7 -0.0002 0.0000 -0.0003
H8 -0.0001 0.0000 -0.0003
H9 0.0000 0.0000 -0.0001
H10 0.0001 0.0000 0.0001
H11 0.0001 0.0000 0.0001
H12 0.0258 -0.0084 -0.0484
H13 -0.0002 0.0001 0.0007
H14 -0.0003 0.0003 0.0005
H15 0.0001 -0.0001 -0.0002
H16 0.0001 0.0001 0.0001
H17 -0.0001 0.0003 -0.0001

CC(=O)[C@H]1O[C@@H]1C(C)(C)C

Positions:
C1 -3.948 -4.965 -1.433
C2 -3.677 -2.384 -2.581
O3 -4.309 -1.890 -4.727
C4 -2.586 -0.336 -0.964
O5 -2.341 -0.852 1.682
C6 -0.093 -0.670 0.215
C7 1.717 1.474 0.766
C8 0.352 3.994 1.054
C9 3.085 0.830 3.227
C10 3.605 1.609 -1.411
H11 -5.364 -4.886 0.059
H12 -2.193 -5.571 -0.543
H13 -4.520 -6.297 -2.883
H14 -3.215 1.550 -1.447
H15 0.833 -2.484 -0.072
H16 1.688 5.427 1.694
H17 -1.163 3.857 2.439
H18 -0.438 4.638 -0.737
H19 4.903 2.712 3.799
H20 1.752 0.714 4.791
H21 4.065 -0.978 3.077
H22 4.629 -0.169 -1.624
H23 4.987 3.095 -1.060
H24 2.654 2.022 -3.191

Forces:
C1 0.0007 -0.0001 -0.0001
C2 -0.0004 -0.0001 -0.0012
O3 0.0002 -0.0001 0.0009
C4 0.0000 0.0006 0.0003
O5 -0.0003 -0.0001 -0.0002
C6 0.0009 -0.0010 0.0020
C7 0.0051 0.0063 0.0011
C8 0.0003 0.0010 -0.0006
C9 0.0463 0.0487 0.0129
C10 0.0003 -0.0002 -0.0008
H11 -0.0004 -0.0001 0.0004
H12 -0.0003 0.0001 -0.0002
H13 0.0000 0.0001 -0.0001
H14 0.0000 -0.0002 0.0002
H15 0.0000 -0.0002 -0.0002
H16 -0.0004 -0.0009 -0.0001
H17 -0.0003 0.0001 0.0001
H18 -0.0001 -0.0004 0.0002
H19 -0.0586 -0.0613 -0.0180
H20 0.0033 0.0044 0.0020
H21 0.0043 0.0038 0.0010
H22 -0.0001 0.0000 0.0001
H23 -0.0003 -0.0001 0.0004
H24 -0.0004 -0.0002 -0.0001

C=C/C=C/[C@H](O)C=O

Positions:
C1 -4.473 4.057 1.756
C2 -2.106 3.388 1.177
C3 -1.322 0.785 0.793
C4 1.045 0.103 0.220
C5 1.835 -2.580 -0.230
O6 4.001 -3.200 1.158
C7 2.314 -2.980 -3.025
O8 4.327 -3.722 -3.802
H9 -5.041 6.205 2.064
H10 -5.945 2.652 1.969
H11 -0.661 4.825 0.977
H12 -2.761 -0.661 1.014
H13 2.524 1.509 0.037
H14 0.257 -3.830 0.276
H15 5.225 -3.806 -0.054
H16 0.731 -2.552 -4.304

Forces:
C1 -0.0132 0.0489 0.0072
C2 0.0010 0.0027 0.0000
C3 -0.0005 0.0000 0.0002
C4 -0.0003 -0.0008 0.0001
C5 0.0000 0.0005 0.0000
O6 -0.0003 0.0001 0.0007
C7 0.0000 -0.0002 -0.0002
O8 -0.0001 0.0001 0.0000
H9 0.0139 -0.0526 -0.0076
H10 -0.0008 0.0015 0.0002
H11 -0.0002 -0.0004 0.0000
H12 0.0000 -0.0001 -0.0001
H13 0.0002 0.0003 -0.0001
H14 -0.0001 -0.0001 0.0000
H15 0.0004 -0.0002 -0.0005
H16 0.0000 0.0000 0.0000